Computed bonds broken and formed (gas phase, 298.15 K, bond dissociation enthalpies in kcal/mol, from a machine-learned potential, ±0.5 kcal/mol)

COC(=O)C(=O)C1CC1 + N (ammonia) → COC(N)=O + O=CC1CC1 (formylcyclopropane): ΔH -5.9 kcal/mol
  broken: C-C in COC(=O)C(=O)C1CC1 80.7, N-H in N (ammonia) 107.2
  formed: C-N in COC(N)=O 104.2, C-H in O=CC1CC1 (formylcyclopropane) 89.6

COC(=O)C(=O)C=O + S (hydrogen sulfide) → COC(=O)C(=O)S + C=O (formaldehyde): ΔH -2.8 kcal/mol
  broken: C-C in COC(=O)C(=O)C=O 69.1, S-H in S (hydrogen sulfide) 90.9
  formed: C-S in COC(=O)C(=O)S 74.7, C-H in C=O (formaldehyde) 88.1

COCC(=O)C=O + C (methane) → CCC(=O)C=O + CO (methanol): ΔH -8.1 kcal/mol
  broken: C-O in COCC(=O)C=O 75.2, C-H in C (methane) 104.7
  formed: C-C in CCC(=O)C=O 83.3, O-H in CO (methanol) 104.7

CP(C)C(=O)C=O + OO (hydrogen peroxide) → O (water) + CP(C)C(=O)C(=O)O: ΔH -88.1 kcal/mol
  broken: H-C in CP(C)C(=O)C=O 86.8, O-O in OO (hydrogen peroxide) 50.1
  formed: H-O in O (water) 118.6, C-O in CP(C)C(=O)C(=O)O 106.4